Electron affinities of radicals, calculated (isolated molecules, 298.15 K, ±0.02 eV)

radical,anion,electron affinity (eV)
[CH2]C(=O)OC=CON=O,[CH2-]C(=O)OC=CON=O,2.356